Calculated bonds broken and formed (gas phase, 298.15 K, bond dissociation enthalpies in kJ/mol, from a machine-learned potential, ±2 kJ/mol)

COCNS(=O)(=O)CN(C)C + hydrogen fluoride, F → COCF + CN(C)CS(N)(=O)=O: ΔH 22 kJ/mol
  broken: C-N in COCNS(=O)(=O)CN(C)C 382, F-H in hydrogen fluoride, F 570
  formed: C-F in COCF 485, N-H in CN(C)CS(N)(=O)=O 445

COCNS(=O)(=O)C[N+](=O)[O-] + chlorine, ClCl → hydrogen chloride, Cl + COCNS(=O)(=O)C(Cl)[N+](=O)[O-]: ΔH -79 kJ/mol
  broken: H-C in COCNS(=O)(=O)C[N+](=O)[O-] 424, Cl-Cl in chlorine, ClCl 242
  formed: H-Cl in hydrogen chloride, Cl 431, C-Cl in COCNS(=O)(=O)C(Cl)[N+](=O)[O-] 314